Geometry (computed, gas phase, Å, at the energy minimum)

22
C8H11NO2
N 1.365 -1.002 0.050
O 0.684 -1.654 -2.011
H 0.933 -2.771 1.098
C -0.868 0.999 -0.693
H 2.239 -0.186 1.743
C 0.348 0.643 -1.476
H 1.321 0.969 0.784
H 1.723 -2.972 -0.477
C 1.687 -2.365 0.420
H 0.467 -0.209 1.784
H 0.147 0.667 -2.545
H -2.224 -0.693 -0.659
C 0.812 -0.775 -1.174
O -0.902 2.249 -0.149
C -2.784 1.202 0.437
H -2.256 3.294 1.017
H 1.130 1.371 -1.262
H -3.745 1.008 0.877
C -2.077 2.353 0.533
H 2.653 -2.387 0.923
C -1.992 0.315 -0.363
C 1.339 -0.054 1.144

Structure: CN(C)C(=O)Cc1ccco1

22
C8H11NOS
S -1.701 0.359 -2.306
H 2.545 -0.120 1.770
C -0.366 -0.833 1.311
N 0.907 -1.139 0.938
H -1.387 -1.722 -0.385
H 1.516 -1.004 2.913
C -0.943 1.663 -0.252
C 1.356 -1.254 -0.432
H 2.097 -2.050 -0.497
H -0.666 1.908 0.763
C -1.435 -0.822 0.228
H 2.628 -1.889 1.841
H 0.537 -1.494 -1.100
H 1.814 -0.323 -0.777
C -1.322 0.405 -0.630
C -0.965 2.594 -1.328
C 1.962 -1.031 1.926
H -0.704 3.637 -1.230
C -1.356 2.026 -2.505
H -2.386 -0.831 0.756
O -0.666 -0.568 2.465
H -1.465 2.491 -3.469

Structure: CN(C)C(=O)Cc1cccs1